**Computed vibrations of CS[C@@H]1CCCC[C@H]1Cc1ccccc1, C14H20S (gas phase, harmonic)**

Vibrational wavenumbers, cm⁻¹: 26, 55, 63, 89, 99, 153, 164, 184, 214, 236, 324, 333, 338, 373, 401, 414, 434, 464, 497, 532, 629, 642, 716, 738, 755, 766, 797, 817, 858, 866, 878, 891, 913, 938, 973, 976, 982, 990, 993, 1006, 1018, 1049, 1057, 1064, 1076, 1098, 1117, 1131, 1143, 1172, 1200, 1210, 1225, 1236, 1258, 1258, 1302, 1317, 1321, 1336, 1357, 1363, 1365, 1372, 1379, 1389, 1391, 1401, 1476, 1486, 1487, 1488, 1491, 1494, 1496, 1507, 1532, 1630, 1653, 2996, 3017, 3019, 3021, 3023, 3031, 3038, 3043, 3067, 3076, 3079, 3084, 3100, 3123, 3143, 3169, 3170, 3183, 3192, 3204
Zero-point energy: 811.3 kJ/mol
Entropy at 298.15 K (vibrations below 60 cm^-1 counted as 60): 505.4 J/(mol K)
Rotational constants (GHz): 0.709, 0.414, 0.316